Proton affinities, calculated (gas phase, 298.15 K, ±0.018 eV)

c1ccc(ON2CCN=N2)cc1:

| ion formed | atom | proton affinity (eV) |
| --- | --- | --- |
| c1ccc([OH+]N2CCN=N2)cc1 | O | 7.932 |

BrC1CN1:

| ion formed | atom | proton affinity (eV) |
| --- | --- | --- |
| BrC1C[NH2+]1 | N | 9.040 |

C1CC(C2CN2)C1:

| ion formed | atom | proton affinity (eV) |
| --- | --- | --- |
| C1CC(C2C[NH2+]2)C1 | N | 9.706 |

C1CC1C1CN1:

| ion formed | atom | proton affinity (eV) |
| --- | --- | --- |
| C1CC1C1C[NH2+]1 | N | 9.645 |

C1NC1C1CO1:

| ion formed | atom | proton affinity (eV) |
| --- | --- | --- |
| C1[NH2+]C1C1CO1 | N | 9.546 |

C=C(C)C1CN1:

| ion formed | atom | proton affinity (eV) |
| --- | --- | --- |
| C=C(C)C1C[NH2+]1 | N | 9.586 |

CC#CC1CN1:

| ion formed | atom | proton affinity (eV) |
| --- | --- | --- |
| CC#CC1C[NH2+]1 | N | 9.502 |

CC(=O)C1CN1:

| ion formed | atom | proton affinity (eV) |
| --- | --- | --- |
| CC(=O)C1C[NH2+]1 | N | 9.366 |
| CC(=[OH+])C1CN1 | O | 8.869 |